Calculated positions (Å), relaxed molecules. Atoms in the order of the SMILES, hydrogens last

C=C[C@H](C#CC)OC/C=C\C(=C)C

Bonds of each atom but hydrogen, with their lengths:
C1: C2 1.329, H14 1.079, H15 1.080
C2: C1 1.329, C3 1.504, H16 1.083
C3: C2 1.504, C4 1.474, O7 1.412, H17 1.099
C4: C3 1.474, C5 1.207
C5: C4 1.207, C6 1.460
C6: C5 1.460, H18 1.087, H19 1.089, H20 1.088
O7: C3 1.412, C8 1.425
C8: O7 1.425, C9 1.498, H21 1.090, H22 1.086
C9: C8 1.498, C10 1.344, H23 1.085
C10: C9 1.344, C11 1.466, H24 1.085
C11: C10 1.466, C12 1.344, C13 1.501
C12: C11 1.344, H25 1.081, H26 1.080
C13: C11 1.501, H27 1.089, H28 1.091, H29 1.088

Double bonds: C1=C2, C9=C10, C11=C12
Triple bond: C4#C5

Angles: C1–C2–C3 124°, C2–C3–C4 110°, C2–C3–O7 109°, C4–C3–O7 112°, C3–C4–C5 180°, C4–C5–C6 180°, C3–O7–C8 113°, O7–C8–C9 111°, C8–C9–C10 131°, C9–C10–C11 132°, C10–C11–C12 118°, C10–C11–C13 122°, C12–C11–C13 120°

atom	x (Å)	y (Å)	z (Å)
C1	-4.073	-1.209	-0.196
C2	-3.063	-0.761	-0.935
C3	-1.700	-0.429	-0.394
C4	-0.660	-1.180	-1.121
C5	0.194	-1.794	-1.713
C6	1.222	-2.546	-2.426
O7	-1.672	-0.699	0.992
C8	-0.477	-0.247	1.622
C9	-0.435	1.250	1.672
C10	0.530	2.119	1.326
C11	1.879	1.914	0.789
C12	2.622	3.006	0.541
C13	2.436	0.547	0.515
H14	-3.957	-1.368	0.865
H15	-5.029	-1.426	-0.649
H16	-3.175	-0.608	-2.001
H17	-1.513	0.641	-0.561
H18	0.778	-3.158	-3.207
H19	1.753	-3.205	-1.741
H20	1.946	-1.876	-2.885
H21	-0.537	-0.646	2.635
H22	0.387	-0.687	1.132
H23	-1.355	1.681	2.054
H24	0.288	3.166	1.473
H25	2.237	3.999	0.729
H26	3.624	2.925	0.146
H27	1.840	0.018	-0.227
H28	2.452	-0.060	1.421
H29	3.456	0.629	0.144

COC(=O)CSSCCN

Bonds of each atom but hydrogen, with their lengths:
C1: O2 1.434, H11 1.083, H12 1.087, H13 1.086
O2: C1 1.434, C3 1.340
C3: O2 1.340, O4 1.205, C5 1.502
O4: C3 1.205
C5: C3 1.502, S6 1.822, H14 1.087, H15 1.086
S6: C5 1.822, S7 2.031
S7: S6 2.031, C8 1.821
C8: S7 1.821, C9 1.514, H16 1.091, H17 1.087
C9: C8 1.514, N10 1.459, H18 1.090, H19 1.096
N10: C9 1.459, H20 1.013, H21 1.010

Double bond: C3=O4

Angles: C1–O2–C3 114°, O2–C3–O4 124°, O2–C3–C5 111°, O4–C3–C5 125°, C3–C5–S6 110°, C5–S6–S7 104°, S6–S7–C8 105°, S7–C8–C9 114°, C8–C9–N10 110°

atom	x (Å)	y (Å)	z (Å)
C1	-0.640	2.558	1.995
O2	-0.267	2.586	0.611
C3	-0.947	1.729	-0.163
O4	-1.831	1.017	0.242
C5	-0.431	1.746	-1.573
S6	0.938	0.558	-1.761
S7	0.010	-1.205	-2.153
C8	-0.386	-1.899	-0.517
C9	0.825	-2.121	0.364
N10	1.730	-3.088	-0.248
H11	-0.004	3.287	2.482
H12	-1.688	2.822	2.107
H13	-0.475	1.566	2.406
H14	-0.015	2.720	-1.819
H15	-1.222	1.474	-2.265
H16	-0.848	-2.856	-0.764
H17	-1.120	-1.256	-0.039
H18	0.478	-2.529	1.313
H19	1.290	-1.151	0.575
H20	2.065	-2.725	-1.132
H21	2.540	-3.233	0.337

FC(F)(F)Oc1cc(Oc2ccccc2)no1

Bonds of each atom but hydrogen, with their lengths:
F1: C2 1.326
C2: F1 1.326, F3 1.311, F4 1.327, O5 1.363
F3: C2 1.311
F4: C2 1.327
O5: C2 1.363, C6 1.352
C6: O5 1.352, C7 1.350, O17 1.326
C7: C6 1.350, C8 1.422, H18 1.073
C8: C7 1.422, O9 1.337, N16 1.308
O9: C8 1.337, C10 1.398
C10: O9 1.398, C11 1.383, C15 1.386
C11: C10 1.383, C12 1.391, H19 1.080
C12: C11 1.391, C13 1.391, H20 1.080
C13: C12 1.391, C14 1.392, H21 1.080
C14: C13 1.392, C15 1.389, H22 1.080
C15: C10 1.386, C14 1.389, H23 1.080
N16: C8 1.308, O17 1.412
O17: C6 1.326, N16 1.412

Aromatic bonds: C6:C7, C6:O17, C7:C8, C8:N16, C10:C11, C10:C15, C11:C12, C12:C13, C13:C14, C14:C15, N16:O17

Angles: F1–C2–F3 109°, F1–C2–F4 108°, F1–C2–O5 112°, F3–C2–F4 109°, F3–C2–O5 107°, F4–C2–O5 112°, C2–O5–C6 117°, O5–C6–C7 135°, O5–C6–O17 112°, C7–C6–O17 113°, C6–C7–C8 101°, C7–C8–O9 122°, C7–C8–N16 114°, O9–C8–N16 124°, C8–O9–C10 118°, O9–C10–C11 117°, O9–C10–C15 121°, C11–C10–C15 122°, C10–C11–C12 119°, C11–C12–C13 120°, C12–C13–C14 120°, C13–C14–C15 120°, C10–C15–C14 119°, C8–N16–O17 104°, C6–O17–N16 108°

atom	x (Å)	y (Å)	z (Å)
F1	3.118	-1.570	-3.553
C2	1.971	-1.627	-4.216
F3	2.212	-1.553	-5.503
F4	1.404	-2.796	-3.946
O5	1.153	-0.582	-3.905
C6	0.785	-0.451	-2.611
C7	0.978	-1.165	-1.482
C8	0.275	-0.372	-0.534
O9	0.185	-0.718	0.754
C10	-0.482	0.145	1.628
C11	-1.544	-0.384	2.339
C12	-2.185	0.412	3.282
C13	-1.760	1.719	3.499
C14	-0.686	2.228	2.774
C15	-0.035	1.441	1.833
N16	-0.278	0.698	-1.045
O17	0.062	0.643	-2.414
H18	1.509	-2.084	-1.327
H19	-1.854	-1.401	2.152
H20	-3.015	0.011	3.844
H21	-2.259	2.336	4.232
H22	-0.352	3.241	2.942
H23	0.796	1.826	1.261

CN(C)[C@H]1CCC[C@H]1C(=O)N=[N+]=[N-]

Bonds of each atom but hydrogen, with their lengths:
C1: N2 1.455, H14 1.102, H15 1.086, H16 1.089
N2: C1 1.455, C3 1.455, C4 1.454
C3: N2 1.455, H17 1.086, H18 1.102, H19 1.088
C4: N2 1.454, C5 1.529, C8 1.546, H20 1.107
C5: C4 1.529, C6 1.539, H21 1.090, H22 1.088
C6: C5 1.539, C7 1.543, H23 1.089, H24 1.086
C7: C6 1.543, C8 1.533, H25 1.088, H26 1.089
C8: C4 1.546, C7 1.533, C9 1.506, H27 1.088
C9: C8 1.506, O10 1.207, N11 1.427
O10: C9 1.207
N11: C9 1.427, N12 1.249
N12: N11 1.249, N13 1.124
N13: N12 1.124

Double bonds: C9=O10, N11=N12, N12=N13

Angles: C1–N2–C3 109°, C1–N2–C4 111°, C3–N2–C4 111°, N2–C4–C5 114°, N2–C4–C8 114°, C5–C4–C8 103°, C4–C5–C6 105°, C5–C6–C7 106°, C6–C7–C8 106°, C4–C8–C7 102°, C4–C8–C9 110°, C7–C8–C9 111°, C8–C9–O10 125°, C8–C9–N11 112°, O10–C9–N11 123°, C9–N11–N12 112°, N11–N12–N13 175°

atom	x (Å)	y (Å)	z (Å)
C1	-1.873	-1.476	0.271
N2	-0.748	-0.801	0.901
C3	-1.035	-0.617	2.315
C4	-0.477	0.470	0.249
C5	0.609	1.304	0.930
C6	1.128	2.265	-0.154
C7	0.587	1.728	-1.496
C8	0.044	0.326	-1.199
C9	1.143	-0.703	-1.240
O10	2.284	-0.511	-0.897
N11	0.684	-1.953	-1.753
N12	1.578	-2.825	-1.713
N13	2.321	-3.668	-1.709
H14	-2.791	-0.868	0.312
H15	-1.650	-1.705	-0.767
H16	-2.062	-2.415	0.790
H17	-0.171	-0.205	2.829
H18	-1.895	0.051	2.481
H19	-1.265	-1.584	2.757
H20	-1.403	1.073	0.187
H21	1.405	0.635	1.256
H22	0.228	1.831	1.802
H23	0.780	3.283	0.016
H24	2.214	2.285	-0.154
H25	1.345	1.711	-2.276
H26	-0.237	2.345	-1.852
H27	-0.741	0.024	-1.889

C/N=C\CC(F)(F)F

Bonds of each atom but hydrogen, with their lengths:
C1: N2 1.459, H9 1.091, H10 1.085, H11 1.091
N2: C1 1.459, C3 1.268
C3: N2 1.268, C4 1.508, H12 1.086
C4: C3 1.508, C5 1.506, H13 1.090, H14 1.085
C5: C4 1.506, F6 1.337, F7 1.337, F8 1.338
F6: C5 1.337
F7: C5 1.337
F8: C5 1.338

Double bond: N2=C3

Angles: C1–N2–C3 119°, N2–C3–C4 128°, C3–C4–C5 112°, C4–C5–F6 112°, C4–C5–F7 111°, C4–C5–F8 112°, F6–C5–F7 107°, F6–C5–F8 107°, F7–C5–F8 107°

atom	x (Å)	y (Å)	z (Å)
C1	-0.493	-1.132	-1.780
N2	0.836	-1.023	-1.188
C3	0.958	-0.507	-0.036
C4	-0.138	0.015	0.859
C5	0.107	1.446	1.260
F6	0.123	2.260	0.199
F7	-0.846	1.888	2.087
F8	1.278	1.591	1.890
H9	-1.144	-1.772	-1.182
H10	-0.397	-1.572	-2.767
H11	-0.967	-0.155	-1.885
H12	1.964	-0.441	0.369
H13	-0.167	-0.568	1.780
H14	-1.116	-0.032	0.391

CC(=O)Nc1cc(C(C)C)no1

Bonds of each atom but hydrogen, with their lengths:
C1: C2 1.506, H13 1.087, H14 1.086, H15 1.089
C2: C1 1.506, O3 1.212, N4 1.376
O3: C2 1.212
N4: C2 1.376, C5 1.377, H16 1.005
C5: N4 1.377, C6 1.355, O12 1.339
C6: C5 1.355, C7 1.427, H17 1.072
C7: C6 1.427, C8 1.496, N11 1.308
C8: C7 1.496, C9 1.527, C10 1.526, H18 1.090
C9: C8 1.527, H19 1.088, H20 1.090, H21 1.090
C10: C8 1.526, H22 1.090, H23 1.088, H24 1.089
N11: C7 1.308, O12 1.412
O12: C5 1.339, N11 1.412

Double bond: C2=O3
Aromatic bonds: C5:C6, C5:O12, C6:C7, C7:N11, N11:O12

Angles: C1–C2–O3 123°, C1–C2–N4 115°, O3–C2–N4 122°, C2–N4–C5 124°, N4–C5–C6 135°, N4–C5–O12 114°, C6–C5–O12 112°, C5–C6–C7 103°, C6–C7–C8 128°, C6–C7–N11 112°, C8–C7–N11 120°, C7–C8–C9 111°, C7–C8–C10 111°, C9–C8–C10 111°, C7–N11–O12 105°, C5–O12–N11 108°

atom	x (Å)	y (Å)	z (Å)
C1	-4.153	0.118	1.931
C2	-2.725	-0.069	1.489
O3	-1.943	-0.792	2.067
N4	-2.373	0.632	0.358
C5	-1.124	0.585	-0.221
C6	0.035	-0.057	0.062
C7	0.901	0.388	-0.981
C8	2.334	0.022	-1.209
C9	3.195	0.465	-0.028
C10	2.470	-1.478	-1.457
N11	0.308	1.215	-1.803
O12	-1.010	1.348	-1.315
H13	-4.655	0.938	1.423
H14	-4.160	0.292	3.003
H15	-4.696	-0.806	1.737
H16	-3.050	1.223	-0.092
H17	0.224	-0.729	0.875
H18	2.648	0.561	-2.103
H19	3.105	1.536	0.144
H20	2.896	-0.054	0.883
H21	4.242	0.232	-0.220
H22	2.167	-2.043	-0.575
H23	1.853	-1.797	-2.294
H24	3.507	-1.730	-1.676